Distorted molecules: calculated positions (Å) and forces (eV/Å, ±0.009); atoms in the order of the SMILES, hydrogens last

CC(=O)N[C@@H]1C[C@@H]1/C=C\C1CC1:

Energy above the relaxed shape: 0.359 eV

Positions:
C1 -2.616 -2.021 0.368
C2 -1.613 -1.960 -0.777
O3 -1.874 -2.380 -1.877
N4 -0.441 -1.284 -0.468
C5 0.494 -0.985 -1.514
C6 1.829 -1.741 -1.486
C7 1.781 -0.317 -1.037
C8 2.000 0.039 0.365
C9 1.313 0.938 1.032
C10 0.254 1.825 0.475
C11 0.108 3.253 0.935
C12 -0.920 2.216 1.294
H13 -3.298 -1.189 0.269
H14 -2.098 -1.970 1.347
H15 -3.179 -2.954 0.294
H16 -0.349 -0.871 0.433
H17 0.084 -0.711 -2.422
H18 2.225 -2.011 -2.440
H19 1.915 -2.475 -0.730
H20 2.182 0.429 -1.763
H21 2.733 -0.527 0.944
H22 1.544 1.160 2.105
H23 0.054 1.649 -0.562
H24 0.817 3.552 1.727
H25 -0.182 4.035 0.233
H26 -1.861 2.271 0.889
H27 -0.896 1.889 2.340

Forces:
C1 0.816 -0.485 0.387
C2 0.238 1.007 1.131
O3 0.173 -0.298 -0.638
N4 -1.065 -0.918 -1.374
C5 1.702 -0.700 2.973
C6 -1.014 0.650 -0.629
C7 0.255 0.755 -1.764
C8 0.694 -1.216 0.490
C9 -0.926 2.178 1.694
C10 0.456 -0.485 -0.722
C11 0.452 0.253 0.621
C12 1.801 -0.018 2.220
H13 -0.164 0.206 0.029
H14 -0.438 0.009 -0.489
H15 0.099 0.190 0.023
H16 0.165 0.284 0.340
H17 -0.763 0.445 -1.606
H18 0.397 0.054 -0.300
H19 0.021 -0.603 0.621
H20 -0.322 -0.667 0.595
H21 -0.041 0.063 -0.359
H22 -0.081 -0.431 -0.935
H23 -0.112 -0.016 -0.390
H24 -0.621 -0.046 -0.545
H25 0.268 -0.374 0.110
H26 -1.886 0.075 -1.047
H27 -0.108 0.086 -0.438

CC[C@@H]1COC(=O)[C@@H]1CC#N:

Energy above the relaxed shape: 7.481 eV

Positions:
C1 -2.457 -0.974 -0.083
C2 -0.953 -0.798 0.033
C3 -0.251 0.510 0.000
C4 -0.447 1.171 -1.167
O5 0.734 0.867 -2.262
C6 1.627 0.637 -1.081
O7 2.838 -0.065 -1.597
C8 1.052 0.631 0.299
C9 1.814 -0.444 1.035
C10 1.313 -0.294 2.459
N11 0.887 -0.200 3.606
H12 -2.671 -0.394 -1.051
H13 -2.968 -0.367 0.643
H14 -2.809 -1.953 -0.276
H15 -0.397 -1.552 -0.966
H16 -0.650 -1.318 0.889
H17 -0.885 1.251 0.894
H18 -1.175 0.884 -1.899
H19 -0.415 2.303 -1.273
H20 1.441 1.564 0.652
H21 2.880 -0.308 1.178
H22 1.552 -1.523 0.729

Forces:
C1 0.760 3.786 -2.971
C2 1.863 -4.348 -2.943
C3 -9.504 0.631 6.101
C4 -1.174 5.546 -9.366
O5 1.189 0.011 7.487
C6 7.400 -5.729 -9.748
O7 -6.525 4.455 4.166
C8 8.809 -0.358 -0.792
C9 -1.432 -1.771 2.774
C10 -2.027 -0.182 5.402
N11 2.184 -0.373 -5.957
H12 -0.307 -0.891 1.035
H13 -0.391 -0.390 0.728
H14 -0.098 -0.925 0.466
H15 -1.534 2.189 2.800
H16 0.649 -0.845 1.355
H17 1.297 -2.010 -2.259
H18 -1.320 -0.358 0.685
H19 -0.070 -1.325 1.070
H20 -0.541 0.913 0.794
H21 0.144 0.133 -0.965
H22 0.630 1.842 0.140